Calculated conformers (gas phase, atoms numbered as in the SMILES, hydrogens last, ±0.1 kcal/mol)

O=S(=O)(CNO)c1nnsn1:

| conformer | shape | relative energy (kcal/mol) |
| --- | --- | --- |
| 1 | O1-S2-C4-N5 37°; S2-C4-N5-O6 65°; C4-N5-O6-H15 124°; O1-S2-C7-N8 -162° | 0.00 |
| 2 | O1-S2-C4-N5 -38°; S2-C4-N5-O6 -66°; C4-N5-O6-H15 -127°; O1-S2-C7-N8 -13° | 0.89 |
| 3 | O1-S2-C4-N5 47°; S2-C4-N5-O6 -87°; C4-N5-O6-H15 93°; O1-S2-C7-N8 -154° | 0.91 |
| 4 | O1-S2-C4-N5 169°; S2-C4-N5-O6 -68°; C4-N5-O6-H15 60°; O1-S2-C7-N8 149°; hydrogen bond O6-H···O3 2.03 Å | 2.19 |
| 5 | O1-S2-C4-N5 176°; S2-C4-N5-O6 -180°; C4-N5-O6-H15 122°; O1-S2-C7-N8 -72° | 2.39 |

Cc1c(/C=N\c2cn[nH]n2)ccnc1OC(F)(F)F:

| conformer | shape | relative energy (kcal/mol) |
| --- | --- | --- |
| 1 | C2-C3-C4-N5 -57°; C4-N5-C6-C7 147°; N13-C14-O15-C16 -1°; C14-O15-C16-F17 -179° | 0.00 |
| 2 | C2-C3-C4-N5 -124°; C4-N5-C6-C7 -140°; N13-C14-O15-C16 1°; C14-O15-C16-F17 61° | 0.54 |
| 3 | C2-C3-C4-N5 -129°; C4-N5-C6-C7 -139°; N13-C14-O15-C16 -2°; C14-O15-C16-F17 -61° | 0.55 |

Cc1cc(N(C)c2nnco2)c(C#N)c(CC(N)=O)c1S(C)(=O)=O:

| conformer | shape | relative energy (kcal/mol) |
| --- | --- | --- |
| 1 | C3-C4-N5-C6 107°; C4-N5-C7-N8 146°; C12-C15-C16-C17 83°; C15-C16-C17-N18 -123°; C16-C17-N18-H35 176° | 0.00 |
| 2 | C3-C4-N5-C6 -35°; C4-N5-C7-N8 -174°; C12-C15-C16-C17 110°; C15-C16-C17-N18 171°; C16-C17-N18-H35 -20° | 0.04 |
| 3 | C3-C4-N5-C6 36°; C4-N5-C7-N8 175°; C12-C15-C16-C17 110°; C15-C16-C17-N18 172°; C16-C17-N18-H35 -174° | 0.16 |
| 4 | C3-C4-N5-C6 68°; C4-N5-C7-N8 -158°; C12-C15-C16-C17 -111°; C15-C16-C17-N18 -172°; C16-C17-N18-H35 174° | 0.51 |
| 5 | C3-C4-N5-C6 -24°; C4-N5-C7-N8 -15°; C12-C15-C16-C17 -111°; C15-C16-C17-N18 -171°; C16-C17-N18-H35 174° | 0.56 |